# Calculated electron affinities of radicals (gas phase, 298.15 K, from a machine-learned potential, ±1.8 kJ/mol)

radical        anion           electron affinity (kJ/mol)
CCO[CH]C(N)=O  CCO[CH-]C(N)=O  108.4
CCOCC([NH])=O  CCOCC([NH-])=O  288.4
CCO[CH]C=O     CCO[CH-]C=O     143.2